Isomers of C8H13NO, calculated (gas phase, 298.15 K, from a machine-learned potential, ±0.8 kJ/mol)

isomer: ΔH relative to the lowest isomer listed (kJ/mol)
C=CC[C@H]1CC[C@H]1C(N)=O: 5
C=CC[C@H]1CC[C@@H]1C(N)=O: 0